Conformers (computed, isolated molecules, atoms numbered as in the SMILES, hydrogens last, from a machine-learned potential, ±0.4 kJ/mol)

CO/C(CCO)=N/CO

conformer: shape | energy above the lowest (kJ/mol)
1: C1-O2-C3-C4 177°; O2-C3-C4-C5 -93°; C3-C4-C5-O6 -82°; C4-C5-O6-H17 63°; C3-N7-C8-O9 -95°; hydrogen bond O6-H···O9 1.91 Å | 0.0
2: C1-O2-C3-C4 -177°; O2-C3-C4-C5 71°; C3-C4-C5-O6 55°; C4-C5-O6-H17 29°; C3-N7-C8-O9 74°; hydrogen bond O6-H···O9 1.97 Å | 1.7
3: C1-O2-C3-C4 -179°; O2-C3-C4-C5 -2°; C3-C4-C5-O6 -64°; C4-C5-O6-H17 68°; C3-N7-C8-O9 166° | 7.7
4: C1-O2-C3-C4 -179°; O2-C3-C4-C5 67°; C3-C4-C5-O6 -72°; C4-C5-O6-H17 45°; C3-N7-C8-O9 67° | 7.8
5: C1-O2-C3-C4 -179°; O2-C3-C4-C5 73°; C3-C4-C5-O6 179°; C4-C5-O6-H17 -71°; C3-N7-C8-O9 66° | 11.7

CO/C(CCO)=N\COC(F)(F)F

1: C1-O2-C3-C4 2°; O2-C3-C4-C5 -180°; C3-C4-C5-O6 64°; C4-C5-O6-H21 -69°; C3-N7-C8-O9 -180°; hydrogen bond O6-H···N7 2.18 Å | 0.0
2: C1-O2-C3-C4 -2°; O2-C3-C4-C5 177°; C3-C4-C5-O6 64°; C4-C5-O6-H21 -67°; C3-N7-C8-O9 180°; hydrogen bond O6-H···N7 2.14 Å | 1.7
3: C1-O2-C3-C4 -2°; O2-C3-C4-C5 -179°; C3-C4-C5-O6 178°; C4-C5-O6-H21 78°; C3-N7-C8-O9 -178° | 17.2

CO/C(CCO)=N/CP(C)C

1: C1-O2-C3-C4 -177°; O2-C3-C4-C5 87°; C3-C4-C5-O6 76°; C4-C5-O6-H19 -73°; C3-N7-C8-P9 107° | 0.0
2: C1-O2-C3-C4 -180°; O2-C3-C4-C5 51°; C3-C4-C5-O6 -75°; C4-C5-O6-H19 53°; C3-N7-C8-P9 83° | 4.7
3: C1-O2-C3-C4 180°; O2-C3-C4-C5 -6°; C3-C4-C5-O6 67°; C4-C5-O6-H19 -64°; C3-N7-C8-P9 88° | 5.3
4: C1-O2-C3-C4 -178°; O2-C3-C4-C5 69°; C3-C4-C5-O6 -70°; C4-C5-O6-H19 42°; C3-N7-C8-P9 -84° | 6.6
5: C1-O2-C3-C4 180°; O2-C3-C4-C5 -6°; C3-C4-C5-O6 67°; C4-C5-O6-H19 -65°; C3-N7-C8-P9 -115° | 8.9

CO/C(CCO)=N\CP(C)C

1: C1-O2-C3-C4 3°; O2-C3-C4-C5 176°; C3-C4-C5-O6 63°; C4-C5-O6-H19 -63°; C3-N7-C8-P9 166°; hydrogen bond O6-H···N7 2.10 Å | 0.0
2: C1-O2-C3-C4 2°; O2-C3-C4-C5 -174°; C3-C4-C5-O6 -62°; C4-C5-O6-H19 63°; C3-N7-C8-P9 -174°; hydrogen bond O6-H···N7 2.05 Å | 0.9
3: C1-O2-C3-C4 0°; O2-C3-C4-C5 179°; C3-C4-C5-O6 -180°; C4-C5-O6-H19 180°; C3-N7-C8-P9 160° | 11.4
4: C1-O2-C3-C4 1°; O2-C3-C4-C5 100°; C3-C4-C5-O6 -66°; C4-C5-O6-H19 171°; C3-N7-C8-P9 177° | 13.8

CO/C(CCO)=N\CS

1: C1-O2-C3-C4 -5°; O2-C3-C4-C5 178°; C3-C4-C5-O6 63°; C4-C5-O6-H17 -64°; C3-N7-C8-S9 81°; hydrogen bond O6-H···N7 2.11 Å | 0.0
2: C1-O2-C3-C4 4°; O2-C3-C4-C5 -175°; C3-C4-C5-O6 -63°; C4-C5-O6-H17 63°; C3-N7-C8-S9 79°; hydrogen bond O6-H···N7 2.08 Å | 0.2
3: C1-O2-C3-C4 0°; O2-C3-C4-C5 -176°; C3-C4-C5-O6 -63°; C4-C5-O6-H17 65°; C3-N7-C8-S9 -169°; hydrogen bond O6-H···N7 2.10 Å | 5.0
4: C1-O2-C3-C4 3°; O2-C3-C4-C5 -175°; C3-C4-C5-O6 -63°; C4-C5-O6-H17 64°; C3-N7-C8-S9 90°; hydrogen bond O6-H···N7 2.08 Å | 9.2
5: C1-O2-C3-C4 6°; O2-C3-C4-C5 99°; C3-C4-C5-O6 67°; C4-C5-O6-H17 -39°; C3-N7-C8-S9 -81°; hydrogen bond O6-H···N7 2.13 Å | 11.0

CO/C(CCO)=N\Cc1ccccc1

1: C1-O2-C3-C4 1°; O2-C3-C4-C5 176°; C3-C4-C5-O6 63°; C4-C5-O6-H22 -63°; C3-N7-C8-C9 179°; hydrogen bond O6-H···N7 2.09 Å | 0.0
2: C1-O2-C3-C4 -3°; O2-C3-C4-C5 175°; C3-C4-C5-O6 63°; C4-C5-O6-H22 -62°; C3-N7-C8-C9 83°; hydrogen bond O6-H···N7 2.06 Å | 1.0
3: C1-O2-C3-C4 3°; O2-C3-C4-C5 171°; C3-C4-C5-O6 63°; C4-C5-O6-H22 -61°; C3-N7-C8-C9 78°; hydrogen bond O6-H···N7 2.03 Å | 1.4